Electron affinities of radicals (computed, isolated molecules, 298.15 K, machine-learned potential, ±0.02 eV):

| radical | anion | electron affinity (eV) |
| --- | --- | --- |
| N[CH]C(=O)NCS | N[CH-]C(=O)NCS | 1.344 |
| CC1CCCC[C]1C=O | CC1CCCC[C-]1C=O | 1.624 |
| O=C[C]1CCC(O)CC1 | O=C[C-]1CCC(O)CC1 | 1.758 |
| [O]C1C=CCC1 | [O-]C1C=CCC1 | 1.931 |
| [O]C1CCC(C=O)CC1 | O=CC1CCC([O-])CC1 | 2.192 |
| O=C([CH]F)C=CCCl | O=C(C=CCCl)[CH-]F | 2.219 |
| CSC1CCC([S])C1 | CSC1CCC([S-])C1 | 2.331 |
| NCC(=O)NC[S] | NCC(=O)NC[S-] | 2.553 |
| NCC(=O)[N]CS | NCC(=O)[N-]CS | 3.181 |